# Calculated proton affinities (gas phase, 298.15 K, ±0.5 kcal/mol)

## C=COC(S)C=CCC(=O)O

| ion formed | atom | proton affinity (kcal/mol) |
| --- | --- | --- |
| C=COC(S)C=CCC(O)=[OH+] | O | 205.5 |
| C=COC([SH2+])C=CCC(=O)O | S | 195.2 |
| C=C[OH+]C(S)C=CCC(=O)O | O | 192.3 |
| C=COC(S)C=CCC(=O)[OH2+] | O | 185.7 |

## CC(=O)C1CC(C2CC2)C(=O)O1

| ion formed | atom | proton affinity (kcal/mol) |
| --- | --- | --- |
| CC(=O)C1CC(C2CC2)C(=[OH+])O1 | O | 204.9 |
| CC(=[OH+])C1CC(C2CC2)C(=O)O1 | O | 197.6 |
| CC(=O)C1CC(C2CC2)C(=O)[OH+]1 | O | 192.0 |

## CC(=O)c1cnc(Br)cn1

| ion formed | atom | proton affinity (kcal/mol) |
| --- | --- | --- |
| CC(=O)c1cnc(Br)c[nH+]1 | N | 207.3 |
| CC(=O)c1c[nH+]c(Br)cn1 | N | 203.9 |
| CC(=[OH+])c1cnc(Br)cn1 | O | 200.5 |

## CB(C)Cc1ccc(N)cc1

| ion formed | atom | proton affinity (kcal/mol) |
| --- | --- | --- |
| CB(C)Cc1ccc([NH3+])cc1 | N | 214.9 |

## C[Si](C)(C)c1nc[nH]n1

| ion formed | atom | proton affinity (kcal/mol) |
| --- | --- | --- |
| C[Si](C)(C)c1n[nH]c[nH+]1 | N | 224.4 |
| C[Si](C)(C)c1nc[nH][nH+]1 | N | 214.2 |

## CNNC(c1cnncn1)c1ncnc(CNC(C)C)n1

| ion formed | atom | proton affinity (kcal/mol) |
| --- | --- | --- |
| C[NH2+]NC(c1cnncn1)c1ncnc(CNC(C)C)n1 | N | 234.1 |
| CNNC(c1cnncn1)c1ncnc(C[NH2+]C(C)C)n1 | N | 231.1 |
| CNNC(c1cnncn1)c1ncnc(CNC(C)C)[nH+]1 | N | 229.7 |
| CN[NH2+]C(c1cnncn1)c1ncnc(CNC(C)C)n1 | N | 226.5 |
| CNNC(c1cnncn1)c1nc(CNC(C)C)nc[nH+]1 | N | 224.0 |
| CNNC(c1cn[nH+]cn1)c1ncnc(CNC(C)C)n1 | N | 222.8 |
| CNNC(c1cnncn1)c1nc[nH+]c(CNC(C)C)n1 | N | 221.2 |
| CNNC(c1c[nH+]ncn1)c1ncnc(CNC(C)C)n1 | N | 221.0 |
| CNNC(c1ncnc(CNC(C)C)n1)c1cnnc[nH+]1 | N | 218.7 |

## CC(C)(C)CC(O)CC#N

| ion formed | atom | proton affinity (kcal/mol) |
| --- | --- | --- |
| CC(C)(C)CC(O)CC#[NH+] | N | 193.7 |
| CC(C)(C)CC([OH2+])CC#N | O | 184.4 |

## FC(F)(F)c1cccc(OCS)c1

| ion formed | atom | proton affinity (kcal/mol) |
| --- | --- | --- |
| FC(F)(F)c1cccc(OC[SH2+])c1 | S | 184.5 |
| FC(F)(F)c1cccc([OH+]CS)c1 | O | 182.7 |

## N#Cc1nccc(F)n1

| ion formed | atom | proton affinity (kcal/mol) |
| --- | --- | --- |
| N#Cc1nc(F)cc[nH+]1 | N | 194.9 |
| N#Cc1nccc(F)[nH+]1 | N | 188.7 |
| [NH+]#Cc1nccc(F)n1 | N | 184.1 |

## CC#CC1CC1C(C)=O

| ion formed | atom | proton affinity (kcal/mol) |
| --- | --- | --- |
| CC#CC1CC1C(C)=[OH+] | O | 209.6 |

## NC(C(=O)OCC1CC1)C1CC1

| ion formed | atom | proton affinity (kcal/mol) |
| --- | --- | --- |
| [NH3+]C(C(=O)OCC1CC1)C1CC1 | N | 224.4 |
| NC(C(=[OH+])OCC1CC1)C1CC1 | O | 216.1 |